# Conformers, computed (gas phase, atoms numbered as in the SMILES, hydrogens last, ±0.1 kcal/mol)

## COC(=O)/C(=N/O)[C@@H]1CC[C@@H]1C(C)=O

conformer: shape | relative energy (kcal/mol)
1: C1-O2-C3-O4 -1°; O2-C3-C5-N6 27°; C5-N6-O7-H18 180°; C3-C5-C8-C9 134°; C10-C11-C12-C13 101° | 0.00
2: C1-O2-C3-O4 1°; O2-C3-C5-N6 -16°; C5-N6-O7-H18 -178°; C3-C5-C8-C9 61°; C10-C11-C12-C13 37° | 1.38
3: C1-O2-C3-O4 0°; O2-C3-C5-N6 6°; C5-N6-O7-H18 178°; C3-C5-C8-C9 -129°; C10-C11-C12-C13 34° | 2.92

## COC(=O)/C(=N/O)[C@@H]1CC[C@H]1C(C)=O

1: C1-O2-C3-O4 3°; O2-C3-C5-N6 19°; C5-N6-O7-H18 -180°; C3-C5-C8-C9 133°; C10-C11-C12-C13 -111° | 0.00
2: C1-O2-C3-O4 2°; O2-C3-C5-N6 24°; C5-N6-O7-H18 179°; C3-C5-C8-C9 42°; C10-C11-C12-C13 179° | 0.31
3: C1-O2-C3-O4 -2°; O2-C3-C5-N6 -27°; C5-N6-O7-H18 177°; C3-C5-C8-C9 -31°; C10-C11-C12-C13 -114° | 0.87
4: C1-O2-C3-O4 -2°; O2-C3-C5-N6 -30°; C5-N6-O7-H18 -179°; C3-C5-C8-C9 116°; C10-C11-C12-C13 -66° | 1.45

## COC(=O)/C(=N\O)[C@@H]1CC[C@H]1C(C)=O

1: C1-O2-C3-O4 -1°; O2-C3-C5-N6 -77°; C5-N6-O7-H18 -180°; C3-C5-C8-C9 166°; C10-C11-C12-C13 -107° | 0.00
2: C1-O2-C3-O4 3°; O2-C3-C5-N6 79°; C5-N6-O7-H18 -180°; C3-C5-C8-C9 47°; C10-C11-C12-C13 174° | 0.24
3: C1-O2-C3-O4 -4°; O2-C3-C5-N6 -83°; C5-N6-O7-H18 -179°; C3-C5-C8-C9 53°; C10-C11-C12-C13 170° | 0.74